## Computed electron affinities of radicals (isolated molecules, 298.15 K, machine-learned potential, ±0.016 eV)

radical: anion | electron affinity (eV)
[N-]=[N+]=C[O]: [N-]=[N+]=C[O-] | 0.792